## Geometry and vibrations (calculated, isolated molecules, Å, at the energy minimum)

### CC(=O)C/C=C\C(=O)OCCCO, C9H14O4

Vibrational wavenumbers, cm⁻¹: 15, 26, 57, 70, 84, 102, 128, 155, 186, 221, 238, 283, 349, 380, 404, 432, 450, 520, 562, 583, 618, 654, 733, 792, 820, 851, 860, 875, 923, 956, 982, 1012, 1014, 1066, 1073, 1083, 1115, 1135, 1190, 1218, 1225, 1226, 1256, 1282, 1330, 1347, 1393, 1400, 1404, 1417, 1423, 1442, 1456, 1472, 1474, 1486, 1508, 1517, 1695, 1744, 1780, 3015, 3042, 3042, 3047, 3073, 3087, 3095, 3100, 3115, 3149, 3166, 3179, 3211, 3759
Zero-point energy: 589.6 kJ/mol
Entropy at 298.15 K (vibrations below 60 cm^-1 counted as 60): 506.9 J/(mol K)
Rotational constants (GHz): 1.634, 0.326, 0.289

27
C9H14O4
C -0.10 3.26 -3.24
C -1.17 2.33 -2.73
O -2.24 2.21 -3.28
C -0.81 1.56 -1.47
C -1.87 0.58 -1.06
C -1.82 -0.26 -0.02
C -0.67 -0.34 0.90
O 0.33 0.35 0.84
O -0.87 -1.29 1.82
C 0.17 -1.48 2.80
C 1.11 -2.60 2.40
C 1.92 -2.30 1.14
O 2.72 -1.15 1.27
H 0.25 3.91 -2.44
H 0.76 2.67 -3.58
H -0.49 3.85 -4.07
H 0.15 1.07 -1.62
H -0.62 2.28 -0.67
H -2.75 0.57 -1.69
H -2.64 -0.93 0.18
H 0.70 -0.54 2.94
H -0.36 -1.74 3.71
H 1.80 -2.76 3.23
H 0.53 -3.52 2.25
H 1.25 -2.22 0.28
H 2.59 -3.13 0.95
H 2.13 -0.39 1.16

### CC(=O)C/C=C\C(=O)OCF, C7H9FO3

Vibrational wavenumbers, cm⁻¹: 9, 23, 63, 76, 93, 110, 125, 213, 258, 344, 371, 408, 446, 494, 587, 635, 658, 727, 818, 855, 860, 919, 963, 1011, 1066, 1076, 1079, 1096, 1189, 1192, 1201, 1227, 1244, 1321, 1348, 1400, 1416, 1445, 1467, 1474, 1486, 1520, 1694, 1780, 1792, 3043, 3048, 3072, 3106, 3116, 3166, 3181, 3182, 3214
Zero-point energy: 405.0 kJ/mol
Entropy at 298.15 K (vibrations below 60 cm^-1 counted as 60): 462.6 J/(mol K)
Rotational constants (GHz): 3.300, 0.393, 0.364

20
C7H9FO3
C 3.40 -0.59 -1.38
C 2.11 0.09 -1.75
O 1.96 0.66 -2.81
C 1.00 0.00 -0.72
C -0.26 0.68 -1.14
C -1.39 0.76 -0.43
C -1.54 0.17 0.91
O -0.71 -0.44 1.52
O -2.79 0.42 1.39
C -3.07 -0.14 2.64
F -3.48 -1.43 2.48
H 4.11 -0.50 -2.19
H 3.22 -1.64 -1.16
H 3.81 -0.13 -0.48
H 1.38 0.42 0.22
H 0.82 -1.05 -0.48
H -0.23 1.14 -2.12
H -2.25 1.28 -0.83
H -2.19 -0.14 3.27
H -3.90 0.43 3.06

### CC(=O)C/C=C/C(=O)OC[S@](C)=O, C8H12O4S

Vibrational wavenumbers, cm⁻¹: 16, 24, 28, 46, 59, 92, 97, 136, 166, 208, 234, 244, 277, 302, 335, 376, 382, 434, 469, 516, 605, 679, 697, 715, 724, 821, 830, 890, 911, 950, 964, 972, 980, 1000, 1040, 1076, 1118, 1129, 1178, 1197, 1232, 1290, 1309, 1320, 1335, 1343, 1378, 1401, 1445, 1454, 1458, 1475, 1476, 1487, 1717, 1779, 1790, 3025, 3042, 3045, 3075, 3078, 3115, 3147, 3159, 3163, 3166, 3186, 3199
Zero-point energy: 508.4 kJ/mol
Entropy at 298.15 K (vibrations below 60 cm^-1 counted as 60): 529.9 J/(mol K)
Rotational constants (GHz): 2.614, 0.205, 0.198

25
C8H12O4S
C -2.08 -2.58 -4.25
C -1.53 -2.34 -2.87
O -1.76 -3.08 -1.95
C -0.66 -1.10 -2.71
C -0.16 -0.93 -1.32
C -0.35 0.17 -0.59
C 0.20 0.26 0.77
O 0.89 -0.56 1.33
O -0.17 1.43 1.36
C 0.33 1.62 2.67
S 2.01 2.32 2.58
C 2.34 2.03 4.33
O 1.85 3.78 2.41
H -2.71 -3.46 -4.25
H -2.66 -1.71 -4.59
H -1.26 -2.71 -4.96
H 0.17 -1.20 -3.41
H -1.23 -0.23 -3.04
H 0.40 -1.75 -0.88
H -0.91 1.02 -0.96
H 0.35 0.68 3.22
H -0.29 2.38 3.14
H 1.55 2.47 4.93
H 3.29 2.52 4.54
H 2.42 0.96 4.51